**Enthalpies of homolysis, computed (gas phase, 298.15 K, ±0.5 kcal/mol)**

**NCC1CCCOC1**

bond: radicals formed; enthalpy of homolysis (kcal/mol)
C-N: [NH2] (amino radical) + [CH2]C1CCCOC1; 85.4
C-C: [CH2]N + [CH]1CCCOC1; 82.7
N-H: [NH]CC1CCCOC1 + [H] (hydrogen atom); 99.5
C-H: N[CH]C1CCCOC1 + [H] (hydrogen atom); 91.7
C-H: NC[C]1CCCOC1 + [H] (hydrogen atom); 98.7
C-H: NCC1[CH]CCOC1 + [H] (hydrogen atom); 99.1
C-H: NCC1C[CH]COC1 + [H] (hydrogen atom); 100.3
C-H: NCC1CC[CH]OC1 + [H] (hydrogen atom); 95.9
C-H: NCC1[CH]OCCC1 + [H] (hydrogen atom); 96.4

**CC(=O)C1CCN(S(C)(=O)=O)C1**

C-C: [CH3] (methyl radical) + CS(=O)(=O)N1CCC([C]=O)C1; 84.7
C-C: C[C]=O (acetyl radical) + CS(=O)(=O)N1C[CH]CC1; 81.7
N-S: CC(=O)C1CC[N]C1 + C[S](=O)=O; 70.2
C-S: CC(=O)C1CCN([S](=O)=O)C1 + [CH3] (methyl radical); 73.7
C-H: [CH2]C(=O)C1CCN(S(C)(=O)=O)C1 + [H] (hydrogen atom); 96.1
C-H: CC(=O)[C]1CCN(S(C)(=O)=O)C1 + [H] (hydrogen atom); 89.5
C-H: CC(=O)C1[CH]CN(S(C)(=O)=O)C1 + [H] (hydrogen atom); 99.3
C-H: CC(=O)C1C[CH]N(S(C)(=O)=O)C1 + [H] (hydrogen atom); 93.5
C-H: [CH2]S(=O)(=O)N1CCC(C(C)=O)C1 + [H] (hydrogen atom); 102.8
C-H: CC(=O)C1[CH]N(S(C)(=O)=O)CC1 + [H] (hydrogen atom); 91.0

**C#CCSCS(C)(=O)=O**

C-C: [C]#C + [CH2]SCS(C)(=O)=O; 118.7
C-S: C#C[CH2] + CS(=O)(=O)C[S]; 64.7
C-S: C#CC[S] + [CH2]S(C)(=O)=O; 78.8
C-S: C#CCS[CH2] + C[S](=O)=O; 65.9
C-S: C#CCSC[S](=O)=O + [CH3] (methyl radical); 72.3
C-H: [C]#CCSCS(C)(=O)=O + [H] (hydrogen atom); 133.7
C-H: C#C[CH]SCS(C)(=O)=O + [H] (hydrogen atom); 86.2
C-H: C#CCS[CH]S(C)(=O)=O + [H] (hydrogen atom); 94.5
C-H: C#CCSCS([CH2])(=O)=O + [H] (hydrogen atom); 104.9

**COC(C)Cl**

C-O: [CH3] (methyl radical) + CC([O])Cl; 85.4
C-O: C[O] (methoxy radical) + C[CH]Cl; 88.2
C-C: CO[CH]Cl + [CH3] (methyl radical); 89.9
C-Cl: C[CH]OC + [Cl] (chlorine atom); 84.8
C-H: [CH2]OC(C)Cl + [H] (hydrogen atom); 98.5
C-H: CO[C](C)Cl + [H] (hydrogen atom); 95.7
C-H: [CH2]C(Cl)OC + [H] (hydrogen atom); 102.4

**CC1CCCNCNC1**

C-C: [CH3] (methyl radical) + [CH]1CCCNCNC1; 84.2
C-H: [CH2]C1CCCNCNC1 + [H] (hydrogen atom); 101.5
C-H: C[C]1CCCNCNC1 + [H] (hydrogen atom); 93.3
C-H: CC1[CH]CCNCNC1 + [H] (hydrogen atom); 96.1
C-H: CC1C[CH]CNCNC1 + [H] (hydrogen atom); 94.2
C-H: CC1CC[CH]NCNC1 + [H] (hydrogen atom); 90.6
N-H: CC1CCC[N]CNC1 + [H] (hydrogen atom); 96.6
C-H: CC1CCCN[CH]NC1 + [H] (hydrogen atom); 89.5
N-H: CC1CCCNC[N]C1 + [H] (hydrogen atom); 92.6
C-H: CC1[CH]NCNCCC1 + [H] (hydrogen atom); 92.4

**CCc1cc(F)on1**

C-C: [CH3] (methyl radical) + [CH2]c1cc(F)on1; 81.4
C-C: [CH2]C (ethyl radical) + Fc1c[c]no1; 108.9
C-F: CCc1c[c]on1 + [F] (fluorine atom); 129.1
C-H: [CH2]Cc1cc(F)on1 + [H] (hydrogen atom); 101.9
C-H: C[CH]c1cc(F)on1 + [H] (hydrogen atom); 90.5
C-H: CCc1[c]c(F)on1 + [H] (hydrogen atom); 122.5